## Computed conformers of COC/C(=N\CO)OC (gas phase, atoms numbered as in the SMILES, hydrogens last, machine-learned potential, ±0.1 kcal/mol)

conformer: shape | ΔE (kcal/mol)
1: C1-O2-C3-C4 -66°; O2-C3-C4-N5 -42°; C4-N5-C6-O7 -32°; N5-C6-O7-H17 78°; C3-C4-O8-C9 177°; hydrogen bond O7-H···O2 1.91 Å | 0.00
2: C1-O2-C3-C4 67°; O2-C3-C4-N5 63°; C4-N5-C6-O7 -81°; N5-C6-O7-H17 71°; C3-C4-O8-C9 180°; hydrogen bond O7-H···O2 1.96 Å | 0.69
3: C1-O2-C3-C4 -179°; O2-C3-C4-N5 54°; C4-N5-C6-O7 -89°; N5-C6-O7-H17 68°; C3-C4-O8-C9 -179°; hydrogen bond O7-H···O2 2.03 Å | 1.10
4: C1-O2-C3-C4 -66°; O2-C3-C4-N5 -50°; C4-N5-C6-O7 -147°; N5-C6-O7-H17 -42°; C3-C4-O8-C9 178° | 1.14
5: C1-O2-C3-C4 178°; O2-C3-C4-N5 -54°; C4-N5-C6-O7 -148°; N5-C6-O7-H17 -40°; C3-C4-O8-C9 178° | 1.82